Geometry and vibrations (calculated, gas phase, Å, at the energy minimum)

**N#CC[C@@H](O)[C@@H](O)CC(N)=O, C6H10N2O3**

21
N#CC[C@@H](O)[C@@H](O)CC(N)=O
C -0.255 -0.558 0.614
H -1.558 -1.593 -3.577
H -0.153 0.763 -1.088
H -0.244 -1.638 0.792
H 1.777 -0.434 1.299
N 2.334 2.207 -0.774
H -0.457 -0.170 2.926
N -0.849 -1.202 -2.984
C -0.064 -0.303 -0.872
C 0.819 0.042 1.513
H -0.007 -0.845 -3.392
H 1.502 1.929 2.244
C 0.971 1.566 1.367
O -2.185 -1.392 -1.180
C 1.728 1.950 0.177
H 0.929 -0.618 -1.198
O -1.482 -0.015 1.070
H -2.164 -0.453 0.541
H -0.012 2.036 1.343
O 0.501 -0.256 2.854
C -1.131 -1.018 -1.676

Frequencies (harmonic, cm-1): 41, 69, 86, 104, 155, 161, 242, 265, 303, 343, 356, 373, 420, 476, 488, 521, 574, 604, 641, 659, 691, 860, 883, 922, 950, 961, 1068, 1090, 1100, 1110, 1156, 1200, 1253, 1258, 1282, 1296, 1328, 1397, 1402, 1424, 1443, 1450, 1473, 1478, 1633, 1746, 2293, 3022, 3054, 3071, 3078, 3105, 3128, 3607, 3701, 3747, 3772
Zero-point energy: 106.2 kcal/mol
Entropy at 298.15 K (vibrations below 60 cm^-1 counted as 60): 447.9 J/(mol K)
Rotational constants (GHz): 1.453, 0.771, 0.549

**N#CC[C@@H](O)[C@H](O)CC(N)=O, C6H10N2O3**

21
N#CC[C@@H](O)[C@H](O)CC(N)=O
C -0.965 1.499 1.603
H -0.340 -2.206 -1.894
C 1.143 -2.901 -0.592
O -1.467 -0.300 -0.655
H 0.405 2.622 2.657
N 1.516 -3.579 0.267
H 0.001 1.900 -0.244
H 1.069 1.194 0.969
H -0.390 0.388 -2.358
N -0.542 2.302 2.602
H 1.818 -0.332 -0.827
H -2.085 0.071 -0.005
C 0.694 -1.982 -1.635
O 0.569 0.339 -2.264
C -0.189 -0.226 -0.053
C 0.063 1.152 0.549
H 1.311 -2.116 -2.521
C 0.801 -0.522 -1.174
O -2.119 1.094 1.549
H -1.204 2.589 3.299
H -0.087 -0.987 0.728

Frequencies (harmonic, cm-1): 33, 56, 74, 113, 153, 159, 237, 262, 304, 326, 356, 373, 426, 491, 508, 531, 573, 612, 672, 699, 703, 854, 884, 923, 953, 983, 1049, 1090, 1100, 1106, 1149, 1218, 1227, 1247, 1281, 1305, 1349, 1380, 1400, 1431, 1442, 1464, 1476, 1484, 1632, 1742, 2295, 3016, 3049, 3072, 3080, 3102, 3133, 3610, 3634, 3754, 3759
Zero-point energy: 106.3 kcal/mol
Entropy at 298.15 K (vibrations below 60 cm^-1 counted as 60): 449.8 J/(mol K)
Rotational constants (GHz): 1.769, 0.597, 0.534

**N#CC[C@@H](O)[C@@H](O)CCl, C5H8ClNO2**

17
N#CC[C@@H](O)[C@@H](O)CCl
H 1.770 -1.932 0.570
C 0.339 -1.489 -1.460
H -0.466 -2.159 -1.169
H 0.751 1.801 1.005
H -1.597 1.574 -0.831
C 0.716 -0.574 -0.314
N -2.168 2.701 1.780
Cl 1.739 -2.515 -1.889
H -1.291 -0.383 0.396
C -0.473 0.279 0.093
H 0.064 -0.921 -2.341
O -0.830 1.036 -1.045
O 1.094 -1.300 0.835
H 0.165 0.572 2.136
C -1.234 2.042 1.602
C -0.102 1.179 1.274
H 1.524 0.090 -0.643

Frequencies (harmonic, cm-1): 56, 78, 104, 115, 176, 252, 280, 355, 371, 387, 409, 412, 465, 541, 602, 772, 872, 889, 942, 1023, 1054, 1074, 1121, 1163, 1186, 1230, 1250, 1281, 1301, 1314, 1390, 1392, 1401, 1468, 1475, 1488, 2294, 3013, 3028, 3074, 3099, 3138, 3182, 3801, 3813
Zero-point energy: 83.1 kcal/mol
Entropy at 298.15 K (vibrations below 60 cm^-1 counted as 60): 416.7 J/(mol K)
Rotational constants (GHz): 4.177, 0.571, 0.519

**N#CC[C@@H](O)[C@@H](O)COC(F)(F)F, C6H8F3NO3**

21
N#CC[C@@H](O)[C@@H](O)COC(F)(F)F
N 0.258 -4.285 1.856
O -1.283 -1.370 0.561
H 2.008 -1.721 1.172
C 0.383 0.186 0.016
F -1.085 2.980 0.241
H 0.762 -1.209 2.320
H 0.343 -1.847 -0.634
C 0.096 -1.281 0.270
O 1.765 0.287 -0.262
C -0.439 0.691 -1.152
H -1.512 -2.293 0.701
F -2.034 2.939 -1.680
H -1.502 0.662 -0.932
H 0.121 0.755 0.914
C 0.954 -1.801 1.425
F -0.292 4.169 -1.373
O -0.015 2.034 -1.467
C 0.609 -3.195 1.696
H -0.229 0.103 -2.042
H 1.938 1.187 -0.552
C -0.846 3.009 -1.076

Frequencies (harmonic, cm-1): 31, 40, 53, 77, 89, 110, 185, 225, 262, 273, 356, 370, 378, 396, 412, 439, 477, 481, 552, 589, 623, 660, 674, 857, 882, 912, 951, 1027, 1066, 1085, 1116, 1128, 1171, 1198, 1213, 1240, 1246, 1296, 1304, 1320, 1333, 1366, 1394, 1399, 1432, 1469, 1489, 1508, 2295, 3018, 3035, 3075, 3093, 3137, 3165, 3813, 3825
Zero-point energy: 95.2 kcal/mol
Entropy at 298.15 K (vibrations below 60 cm^-1 counted as 60): 485.7 J/(mol K)
Rotational constants (GHz): 2.167, 0.318, 0.300

**N#CC[C@@H](O)[C@H](O)COC(F)(F)F, C6H8F3NO3**

21
N#CC[C@@H](O)[C@H](O)COC(F)(F)F
H -1.935 -0.699 -0.030
O -1.088 0.971 -1.170
C -0.096 -0.656 -2.516
F 1.210 1.967 2.809
N 1.996 -2.184 -2.877
C 0.022 0.092 -1.192
H 0.290 -0.903 2.120
F -0.815 2.696 2.693
H 1.523 0.019 1.213
O -0.288 0.987 1.490
H -1.006 1.530 -0.391
F -0.381 0.844 3.706
H 0.657 -1.703 -0.193
O -1.312 -1.414 0.140
H -0.174 0.067 -3.326
H 0.963 0.651 -1.175
H -1.001 -1.262 -2.506
C -0.022 -0.869 0.002
C 1.062 -1.515 -2.743
C -0.068 1.608 2.661
C 0.464 -0.229 1.285

Frequencies (harmonic, cm-1): 23, 31, 73, 82, 115, 142, 170, 208, 259, 287, 339, 367, 402, 422, 440, 443, 521, 534, 590, 607, 627, 688, 768, 794, 915, 944, 957, 987, 1024, 1063, 1096, 1131, 1154, 1209, 1212, 1259, 1266, 1279, 1307, 1317, 1349, 1356, 1398, 1428, 1439, 1457, 1477, 1513, 2300, 3031, 3060, 3071, 3080, 3134, 3137, 3778, 3810
Zero-point energy: 95.6 kcal/mol
Entropy at 298.15 K (vibrations below 60 cm^-1 counted as 60): 477.7 J/(mol K)
Rotational constants (GHz): 1.658, 0.362, 0.352

**N#CC[C@@H](O)[C@@H](O)COc1ccccc1, C11H13NO3**

28
N#CC[C@@H](O)[C@@H](O)COc1ccccc1
H -1.595 -3.566 4.360
H 0.417 2.196 -3.692
C -1.323 -3.036 3.460
C -1.180 -1.657 3.476
C -0.760 -3.052 1.115
C -0.036 0.318 -0.042
C 0.788 2.114 -1.572
H -1.218 -4.805 2.243
H 2.093 1.819 -3.266
H -0.475 0.481 -2.123
H -0.723 0.113 2.356
C 0.376 0.659 -1.456
H 1.310 -1.018 -1.588
O -0.273 -1.082 -0.045
H -0.101 3.813 -1.234
C -0.826 -0.960 2.321
H -0.935 0.869 0.236
C 1.230 2.425 -3.003
O 1.492 -0.112 -1.855
C -1.111 -3.730 2.270
N 1.777 4.979 -3.123
H -1.344 -1.106 4.391
C 1.560 3.844 -3.116
O -0.336 2.882 -1.195
C -0.617 -1.665 1.141
H 1.629 2.293 -0.895
H 0.774 0.559 0.653
H -0.594 -3.575 0.184

Frequencies (harmonic, cm-1): 26, 42, 52, 69, 92, 130, 146, 202, 217, 242, 282, 353, 371, 391, 405, 416, 421, 459, 497, 514, 536, 596, 622, 641, 702, 765, 830, 835, 880, 899, 929, 955, 978, 998, 1014, 1026, 1046, 1071, 1088, 1106, 1119, 1126, 1171, 1174, 1196, 1213, 1244, 1270, 1281, 1295, 1312, 1329, 1359, 1360, 1389, 1396, 1429, 1469, 1492, 1492, 1513, 1536, 1639, 1653, 2294, 3010, 3020, 3031, 3074, 3100, 3138, 3186, 3193, 3205, 3214, 3223, 3813, 3815
Zero-point energy: 142.4 kcal/mol
Entropy at 298.15 K (vibrations below 60 cm^-1 counted as 60): 507.4 J/(mol K)
Rotational constants (GHz): 2.142, 0.212, 0.197